# Electron affinities of radicals, calculated (gas phase, 298.15 K, ±0.7 kcal/mol)

| radical | anion | electron affinity (kcal/mol) |
| --- | --- | --- |
| O=C(Nc1c[nH]nc1Cc1ccccc1)[C]1CCOS1 | O=C(Nc1c[nH]nc1Cc1ccccc1)[C-]1CCOS1 | 45.8 |
| O=C(NC1=c2ccccc2=C[N]1)c1cnc2ncnnc2c1 | O=C(Nc1[n-]cc2ccccc12)c1cnc2ncnnc2c1 | 62.2 |
| O=C(NC1=C[N]C(CCO)=N1)c1ccc2ccccc2c1 | O=C(Nc1c[n-]c(CCO)n1)c1ccc2ccccc2c1 | 64.0 |
| O=C([N]c1c[nH]c(C(F)(F)F)c1)Nc1ccc2cn[nH]c2c1 | O=C([N-]c1c[nH]c(C(F)(F)F)c1)Nc1ccc2cn[nH]c2c1 | 64.3 |
| O=C([N]c1[nH]cc2ccccc12)c1cnc2ncnnc2c1 | O=C([N-]c1[nH]cc2ccccc12)c1cnc2ncnnc2c1 | 64.7 |
| O=C([N]c1c[nH]c(CCO)n1)c1ccc2ccccc2c1 | O=C([N-]c1c[nH]c(CCO)n1)c1ccc2ccccc2c1 | 65.2 |
| O=C(NC1=Cc2ncccc2[N]1)c1ccc(O)cc1 | O=C(Nc1cc2ncccc2[n-]1)c1ccc(O)cc1 | 66.0 |
| O=C(NC1=C[N]N=C1Cc1ccccc1)C1CCOS1 | O=C(Nc1c[n-]nc1Cc1ccccc1)C1CCOS1 | 66.7 |
| O=C([N]c1ccc2cn[nH]c2c1)Nc1c[nH]c(C(F)(F)F)c1 | O=C([N-]c1ccc2cn[nH]c2c1)Nc1c[nH]c(C(F)(F)F)c1 | 67.7 |
| O=C([N]c1c[nH]nc1Cc1ccccc1)C1CCOS1 | O=C([N-]c1c[nH]nc1Cc1ccccc1)C1CCOS1 | 68.0 |
| O=C([N]c1cc2ncccc2[nH]1)c1ccc(O)cc1 | O=C([N-]c1cc2ncccc2[nH]1)c1ccc(O)cc1 | 69.0 |
| O=C([N]c1cc2ccccc2cn1)c1ccccc1 | O=C([N-]c1cc2ccccc2cn1)c1ccccc1 | 70.7 |
| O=C(Nc1c[nH]c(C(F)(F)F)c1)Nc1ccc2c(c1)[N]N=C2 | O=C(Nc1c[nH]c(C(F)(F)F)c1)Nc1ccc2cn[n-]c2c1 | 74.8 |
| [O]c1ccc(C(=O)Nc2cc3ncccc3[nH]2)cc1 | O=C(Nc1cc2ncccc2[nH]1)c1ccc([O-])cc1 | 75.8 |
| O=C(NC1=C[N]C(C(F)(F)F)=C1)Nc1ccc2cn[nH]c2c1 | O=C(Nc1c[n-]c(C(F)(F)F)c1)Nc1ccc2cn[nH]c2c1 | 78.8 |
| O=C([N]C1CC2CCCC21)Nc1cc2c(S)nnnc2cc1F | O=C([N-]C1CC2CCCC21)Nc1cc2c(S)nnnc2cc1F | 79.7 |
| O=C([N]c1cc2c(S)nnnc2cc1F)NC1CC2CCCC21 | O=C([N-]c1cc2c(S)nnnc2cc1F)NC1CC2CCCC21 | 82.1 |
| O=C([N]c1cc(OC(F)(F)F)c(F)cn1)Nc1cccnn1 | O=C([N-]c1cc(OC(F)(F)F)c(F)cn1)Nc1cccnn1 | 85.7 |
| O=C([N]c1cccnn1)Nc1cc(OC(F)(F)F)c(F)cn1 | O=C([N-]c1cccnn1)Nc1cc(OC(F)(F)F)c(F)cn1 | 86.0 |
| O=C(Nc1cc2c([S])nnnc2cc1F)NC1CC2CCCC21 | O=C(Nc1cc2c([S-])nnnc2cc1F)NC1CC2CCCC21 | 86.6 |